Conformers, calculated (isolated molecules, atoms numbered as in the SMILES, hydrogens last, from a machine-learned potential, ±0.4 kJ/mol)

**COB(OC(C)=O)c1nccnc1C(F)(F)F**

| conformer | shape | ΔE (kJ/mol) |
| --- | --- | --- |
| 1 | C1-O2-B3-O4 -6°; O2-B3-O4-C5 167°; B3-O4-C5-C6 151°; O2-B3-C8-N9 117°; N12-C13-C14-F15 32° | 0.0 |
| 2 | C1-O2-B3-O4 -179°; O2-B3-O4-C5 -169°; B3-O4-C5-C6 -165°; O2-B3-C8-N9 -88°; N12-C13-C14-F15 -179° | 2.6 |
| 3 | C1-O2-B3-O4 174°; O2-B3-O4-C5 161°; B3-O4-C5-C6 162°; O2-B3-C8-N9 -66°; N12-C13-C14-F15 -89° | 5.4 |
| 4 | C1-O2-B3-O4 0°; O2-B3-O4-C5 46°; B3-O4-C5-C6 -169°; O2-B3-C8-N9 86°; N12-C13-C14-F15 175° | 13.7 |

**CO[C@H]1C(=O)N[C@H]1c1ccccc1**

| conformer | shape | ΔE (kJ/mol) |
| --- | --- | --- |
| 1 | C1-O2-C3-C4 178°; N6-C7-C8-C9 -141° | 0.0 |
| 2 | C1-O2-C3-C4 78°; N6-C7-C8-C9 32° | 0.5 |
| 3 | C1-O2-C3-C4 78°; N6-C7-C8-C9 -145° | 0.6 |
| 4 | C1-O2-C3-C4 -31°; N6-C7-C8-C9 172° | 3.2 |

**C/N=C(/C=O)CCC(C)=O**

| conformer | shape | ΔE (kJ/mol) |
| --- | --- | --- |
| 1 | N2-C3-C4-O5 -175°; N2-C3-C6-C7 -119°; C3-C6-C7-C8 68°; C6-C7-C8-C9 -168° | 0.0 |
| 2 | N2-C3-C4-O5 176°; N2-C3-C6-C7 -100°; C3-C6-C7-C8 178°; C6-C7-C8-C9 176° | 3.8 |
| 3 | N2-C3-C4-O5 177°; N2-C3-C6-C7 -99°; C3-C6-C7-C8 178°; C6-C7-C8-C9 174° | 3.9 |
| 4 | N2-C3-C4-O5 175°; N2-C3-C6-C7 159°; C3-C6-C7-C8 -54°; C6-C7-C8-C9 165° | 5.6 |

**C/N=C(\C=O)CCC(C)=O**

| conformer | shape | ΔE (kJ/mol) |
| --- | --- | --- |
| 1 | N2-C3-C4-O5 173°; N2-C3-C6-C7 3°; C3-C6-C7-C8 65°; C6-C7-C8-C9 -155° | 0.0 |
| 2 | N2-C3-C4-O5 176°; N2-C3-C6-C7 2°; C3-C6-C7-C8 66°; C6-C7-C8-C9 -153° | 0.4 |
| 3 | N2-C3-C4-O5 -160°; N2-C3-C6-C7 -39°; C3-C6-C7-C8 -63°; C6-C7-C8-C9 -178° | 3.0 |
| 4 | N2-C3-C4-O5 27°; N2-C3-C6-C7 53°; C3-C6-C7-C8 63°; C6-C7-C8-C9 -179° | 3.5 |
| 5 | N2-C3-C4-O5 176°; N2-C3-C6-C7 -104°; C3-C6-C7-C8 180°; C6-C7-C8-C9 -179° | 8.9 |

**Cc1ccc(/C=C/C=C/c2ccc(F)cc2)cc1**

| conformer | shape | ΔE (kJ/mol) |
| --- | --- | --- |
| 1 | C4-C5-C6-C7 3°; C6-C7-C8-C9 -180°; C8-C9-C10-C11 1° | 0.0 |
| 2 | C4-C5-C6-C7 -24°; C6-C7-C8-C9 -34°; C8-C9-C10-C11 156° | 15.0 |

**Cc1ccc(/C=C\C=C\c2ccc(F)cc2)cc1**

| conformer | shape | ΔE (kJ/mol) |
| --- | --- | --- |
| 1 | C4-C5-C6-C7 41°; C6-C7-C8-C9 -175°; C8-C9-C10-C11 -175° | 0.0 |
| 2 | C4-C5-C6-C7 -141°; C6-C7-C8-C9 -174°; C8-C9-C10-C11 8° | 0.1 |
| 3 | C4-C5-C6-C7 -142°; C6-C7-C8-C9 -176°; C8-C9-C10-C11 174° | 0.2 |
| 4 | C4-C5-C6-C7 40°; C6-C7-C8-C9 -176°; C8-C9-C10-C11 173° | 0.2 |
| 5 | C4-C5-C6-C7 41°; C6-C7-C8-C9 35°; C8-C9-C10-C11 -10° | 17.8 |